Tautomers (computed, isolated molecules, 298.15 K, from a machine-learned potential, ±0.5 kcal/mol)

tautomer A: tautomer B | ΔH (A to B) (kcal/mol) | ΔG (A to B) (kcal/mol)
Oc1nc(O)c(F)[nH]1: O=C1NC(=O)C(F)N1 | -35.1 | -34.8
O=c1[nH]c(O)c(F)[nH]1: O=C1NC(=O)C(F)N1 | -30.8 | -30.4
O=C1N=C(O)C(F)N1: O=C1NC(=O)C(F)N1 | -15.5 | -15.7
O=C1N=C(O)NC1F: O=C1NC(=O)C(F)N1 | -18.9 | -19.1
OC1=NC(OC(F)(F)F)C(O)=N1: O=C1NC(=O)C(OC(F)(F)F)N1 | -29.3 | -29.8
O=C1N=C(O)NC1OC(F)(F)F: O=C1NC(=O)C(OC(F)(F)F)N1 | -18.0 | -18.2
Oc1nc(OC(F)(F)F)c(O)[nH]1: O=C1NC(=O)C(OC(F)(F)F)N1 | -30.5 | -30.5
O=C1NC(O)=NC1OC(F)(F)F: O=C1NC(=O)C(OC(F)(F)F)N1 | -17.0 | -17.1
OC1=NC(c2ccc(C(F)(F)F)cc2)C(O)=N1: O=C1NC(=O)C(c2ccc(C(F)(F)F)cc2)N1 | -27.0 | -27.5
Oc1nc(-c2ccc(C(F)(F)F)cc2)c(O)[nH]1: O=C1NC(=O)C(c2ccc(C(F)(F)F)cc2)N1 | -25.4 | -25.3
O=C1N=C(O)C(c2ccc(C(F)(F)F)cc2)N1: O=C1NC(=O)C(c2ccc(C(F)(F)F)cc2)N1 | -15.7 | -15.9
Oc1nc(O)c(-c2ccc(C(F)(F)F)cc2)[nH]1: O=C1NC(=O)C(c2ccc(C(F)(F)F)cc2)N1 | -20.8 | -20.8
O=C1N=C(O)C(c2ccc(Cl)cc2)N1: O=C1NC(=O)C(c2ccc(Cl)cc2)N1 | -15.6 | -15.8
O=C1N=C(O)NC1c1ccc(Cl)cc1: O=C1NC(=O)C(c2ccc(Cl)cc2)N1 | -17.7 | -18.0
O=c1[nH]c(O)c(-c2ccc(Cl)cc2)[nH]1: O=C1NC(=O)C(c2ccc(Cl)cc2)N1 | -18.3 | -18.1
Oc1nc(O)c(-c2ccc(Cl)cc2)[nH]1: O=C1NC(=O)C(c2ccc(Cl)cc2)N1 | -21.6 | -21.7
O=[N+]([O-])c1ccc(-c2[nH]c(O)nc2O)cc1: O=C1NC(=O)C(c2ccc([N+](=O)[O-])cc2)N1 | -20.0 | -20.0
O=C1N=C(O)NC1c1ccc([N+](=O)[O-])cc1: O=C1NC(=O)C(c2ccc([N+](=O)[O-])cc2)N1 | -17.3 | -17.5
O=[N+]([O-])c1ccc(C2N=C(O)N=C2O)cc1: O=C1NC(=O)C(c2ccc([N+](=O)[O-])cc2)N1 | -26.8 | -27.2
O=c1[nH]c(O)c(-c2ccc([N+](=O)[O-])cc2)[nH]1: O=C1NC(=O)C(c2ccc([N+](=O)[O-])cc2)N1 | -17.7 | -17.5
Oc1nc(O)c(-c2ccco2)[nH]1: O=C1NC(=O)C(c2ccco2)N1 | -20.7 | -20.5
O=c1[nH]c(O)c(-c2ccco2)[nH]1: O=C1NC(=O)C(c2ccco2)N1 | -15.2 | -14.6
O=C1N=C(O)C(c2ccco2)N1: O=C1NC(=O)C(c2ccco2)N1 | -15.8 | -15.9
O=C1N=C(O)NC1c1ccco1: O=C1NC(=O)C(c2ccco2)N1 | -17.1 | -17.3
Oc1nc(-c2cccs2)c(O)[nH]1: O=C1NC(=O)C(c2cccs2)N1 | -25.1 | -25.0
O=C1N=C(O)C(c2cccs2)N1: O=C1NC(=O)C(c2cccs2)N1 | -15.6 | -15.8
OC1=NC(c2cccs2)C(O)=N1: O=C1NC(=O)C(c2cccs2)N1 | -27.4 | -27.9
O=C1N=C(O)NC1c1cccs1: O=C1NC(=O)C(c2cccs2)N1 | -17.7 | -17.9
O=Cc1[nH]c(O)nc1O: O=CC1NC(=O)NC1=O | -15.3 | -15.5
OC=C1N=C(O)N=C1O: O=CC1NC(=O)NC1=O | -22.5 | -23.1
O=CC1N=C(O)NC1=O: O=CC1NC(=O)NC1=O | -17.3 | -17.0
O=CC1NC(=O)N=C1O: O=CC1NC(=O)NC1=O | -16.9 | -17.0